**Conformers, calculated (isolated molecules, atoms numbered as in the SMILES, hydrogens last, from a machine-learned potential, ±0.4 kJ/mol)**

O=[N+]([O-])C[P@H]c1cccs1:

conformer: shape | energy above the lowest (kJ/mol)
1: O1-N2-C4-P5 70°; N2-C4-P5-C6 43°; C4-P5-C6-C7 -78° | 0.00
2: O1-N2-C4-P5 119°; N2-C4-P5-C6 -179°; C4-P5-C6-C7 114° | 7.51
3: O1-N2-C4-P5 -95°; N2-C4-P5-C6 -87°; C4-P5-C6-C7 110° | 7.67
4: O1-N2-C4-P5 -91°; N2-C4-P5-C6 -86°; C4-P5-C6-C7 -74° | 13.50

O=[N+]([O-])C[P@H]c1ccncc1:

1: O1-N2-C4-P5 71°; N2-C4-P5-C6 45°; C4-P5-C6-C7 -86° | 0.00
2: O1-N2-C4-P5 -137°; N2-C4-P5-C6 -100°; C4-P5-C6-C7 -100° | 9.19
3: O1-N2-C4-P5 -58°; N2-C4-P5-C6 -177°; C4-P5-C6-C7 -94° | 10.74

O=[N+]([O-])[P@H]CCCO:

1: O1-N2-P4-C5 -40°; N2-P4-C5-C6 -73°; P4-C5-C6-C7 69°; C5-C6-C7-O8 61°; C6-C7-O8-H16 -87°; hydrogen bond O8-H···O1 2.07 Å | 0.00
2: O1-N2-P4-C5 -42°; N2-P4-C5-C6 -54°; P4-C5-C6-C7 -177°; C5-C6-C7-O8 61°; C6-C7-O8-H16 -180° | 0.18
3: O1-N2-P4-C5 -48°; N2-P4-C5-C6 -45°; P4-C5-C6-C7 -55°; C5-C6-C7-O8 -52°; C6-C7-O8-H16 -176° | 1.02
4: O1-N2-P4-C5 -40°; N2-P4-C5-C6 -56°; P4-C5-C6-C7 175°; C5-C6-C7-O8 -59°; C6-C7-O8-H16 -63° | 2.79
5: O1-N2-P4-C5 -33°; N2-P4-C5-C6 -75°; P4-C5-C6-C7 67°; C5-C6-C7-O8 -75°; C6-C7-O8-H16 164° | 4.31

O=[N+]([O-])[P@H]Cc1ccc(Cl)cc1:

1: O1-N2-P4-C5 -47°; N2-P4-C5-C6 -59°; P4-C5-C6-C7 -84° | 0.00
2: O1-N2-P4-C5 -37°; N2-P4-C5-C6 -162°; P4-C5-C6-C7 -85° | 2.12
3: O1-N2-P4-C5 161°; N2-P4-C5-C6 93°; P4-C5-C6-C7 -102° | 4.56
4: O1-N2-P4-C5 -19°; N2-P4-C5-C6 90°; P4-C5-C6-C7 -105° | 4.61

O=[N+]([O-])[P@H]Cc1ccc([N+](=O)[O-])cc1:

1: O1-N2-P4-C5 -47°; N2-P4-C5-C6 -58°; P4-C5-C6-C7 -83°; C8-C9-N10-O11 0° | 0.00
2: O1-N2-P4-C5 -36°; N2-P4-C5-C6 -162°; P4-C5-C6-C7 -84°; C8-C9-N10-O11 179° | 3.72
3: O1-N2-P4-C5 -23°; N2-P4-C5-C6 92°; P4-C5-C6-C7 -104°; C8-C9-N10-O11 179° | 4.41
4: O1-N2-P4-C5 161°; N2-P4-C5-C6 95°; P4-C5-C6-C7 -96°; C8-C9-N10-O11 180° | 4.57

O=[N+]([O-])c1ccc(C[P@H]C(F)(F)F)cc1:

1: O1-N2-C4-C5 -180°; C6-C7-C8-P9 84°; C7-C8-P9-C10 167°; C8-P9-C10-F11 -170° | 0.00
2: O1-N2-C4-C5 179°; C6-C7-C8-P9 -77°; C7-C8-P9-C10 -77°; C8-P9-C10-F11 81° | 0.69
3: O1-N2-C4-C5 -179°; C6-C7-C8-P9 -104°; C7-C8-P9-C10 54°; C8-P9-C10-F11 -66° | 2.87
4: O1-N2-C4-C5 0°; C6-C7-C8-P9 -94°; C7-C8-P9-C10 103°; C8-P9-C10-F11 -169° | 6.47